# Isomers, computed (isolated molecules, 298.15 K)

## C9H14O3S (±2 kJ/mol)

| isomer | ΔH relative to the lowest isomer listed (kJ/mol) |
| --- | --- |
| C=C[C@@H](OC/C=C/[C@@H]1CO1)[S@](C)=O | 236 |
| C=C[C@@H](OC/C=C/SC)C(=O)OC | 41 |
| C=C[C@@H](OC/C=C/C(=O)OC)SC | 20 |
| C=C[C@@H](OC(=O)C[S@](C)=O)C1CC1 | 69 |
| C=C[C@@H](OC(=O)C[S@](C)=O)C(=C)C | 35 |
| C=CCCC(=O)O[C@@H](C=C)[S@@](C)=O | 46 |
| C=C[C@@H](C[C@H](C=C)[S@@](C)=O)C(=O)O | 0 |
| C=C[C@@H](OC(=O)CC(=C)C)[S@@](C)=O | 36 |

## C8H6N2O (±0.9 kJ/mol)

| isomer | ΔH relative to the lowest isomer listed (kJ/mol) |
| --- | --- |
| C#Cc1cnccc1/C=N\O | 11 |
| C#Cc1cnccc1/C=N/O | 0 |